Tautomers, calculated (isolated molecules, 298.15 K, ±1.5 kJ/mol)

tautomer A	tautomer B	ΔH (A to B) (kJ/mol)	ΔG (A to B) (kJ/mol)	B at equilibrium (%)
C=C(O)c1nnon1	CC(=O)c1nnon1	-30	-33	>99